# Conformers (calculated, gas phase, atoms numbered as in the SMILES, hydrogens last, machine-learned potential, ±0.4 kJ/mol)

## CS[C@]1([C@H](C)[C@]23CCOC[C@@H]2CC[C@H](C)N3)CC[C@H]1/C(F)=N\O

conformer: shape | relative energy (kJ/mol)
- 1: C1-S2-C3-C4 -63°; S2-C3-C4-C5 79°; C3-C4-C6-C7 -44°; C18-C19-C20-F21 39°; C20-N22-O23-H52 179° | 0.0
- 2: C1-S2-C3-C4 91°; S2-C3-C4-C5 60°; C3-C4-C6-C7 -46°; C18-C19-C20-F21 39°; C20-N22-O23-H52 179° | 9.3
- 3: C1-S2-C3-C4 -72°; S2-C3-C4-C5 73°; C3-C4-C6-C7 -39°; C18-C19-C20-F21 38°; C20-N22-O23-H52 179° | 18.3
- 4: C1-S2-C3-C4 -73°; S2-C3-C4-C5 66°; C3-C4-C6-C7 58°; C18-C19-C20-F21 38°; C20-N22-O23-H52 180° | 27.8
- 5: C1-S2-C3-C4 136°; S2-C3-C4-C5 55°; C3-C4-C6-C7 62°; C18-C19-C20-F21 38°; C20-N22-O23-H52 -180° | 30.1

## CS[C@]1([C@H](C)[C@@]23CCOC[C@H]2CC[C@@H](C)N3)CC[C@@H]1/C(F)=N/O

- 1: C1-S2-C3-C4 -67°; S2-C3-C4-C5 80°; C3-C4-C6-C7 100°; C18-C19-C20-F21 169°; C20-N22-O23-H52 -180° | 0.0
- 2: C1-S2-C3-C4 -63°; S2-C3-C4-C5 -85°; C3-C4-C6-C7 61°; C18-C19-C20-F21 -49°; C20-N22-O23-H52 2° | 4.4
- 3: C1-S2-C3-C4 -53°; S2-C3-C4-C5 -80°; C3-C4-C6-C7 55°; C18-C19-C20-F21 -11°; C20-N22-O23-H52 1°; hydrogen bond N16-H···N22 2.28 Å | 9.2
- 4: C1-S2-C3-C4 171°; S2-C3-C4-C5 70°; C3-C4-C6-C7 -159°; C18-C19-C20-F21 177°; C20-N22-O23-H52 -179° | 10.0
- 5: C1-S2-C3-C4 69°; S2-C3-C4-C5 -177°; C3-C4-C6-C7 35°; C18-C19-C20-F21 -31°; C20-N22-O23-H52 180° | 12.1

## CP(C)C(F)(F)c1nccc2c(OC(F)(F)F)cccc12

- 1: C1-P2-C4-F5 -164°; P2-C4-C7-N8 -5°; C11-C12-O13-C14 -101°; C12-O13-C14-F15 -63° | 0.0
- 2: C1-P2-C4-F5 63°; P2-C4-C7-N8 5°; C11-C12-O13-C14 -103°; C12-O13-C14-F15 174° | 0.0
- 3: C1-P2-C4-F5 63°; P2-C4-C7-N8 6°; C11-C12-O13-C14 -179°; C12-O13-C14-F15 180° | 1.1
- 4: C1-P2-C4-F5 -171°; P2-C4-C7-N8 -104°; C11-C12-O13-C14 -102°; C12-O13-C14-F15 -65° | 6.4

## Cc1ccc([C@H]2COC(=O)[C@H]2C(C)(C)C)cc1

- 1: C4-C5-C6-C7 -45°; C9-C11-C12-C13 176° | 0.0
- 2: C4-C5-C6-C7 -22°; C9-C11-C12-C13 -176° | 11.1
- 3: C4-C5-C6-C7 159°; C9-C11-C12-C13 -59° | 11.2